Enthalpies of isomers (calculated, isolated molecules, 298.15 K)

C4H10N2O (±0.17 kcal/mol):

isomer,relative enthalpy (kcal/mol)
C/N=C(\CN)OC,0.0
C/N=C(/CN)OC,2.4

C12H14F4N6S (±0.3 kcal/mol):

isomer,relative enthalpy (kcal/mol)
N[C@H](NCn1nc(F)c2c(C(F)(F)F)cnnc21)[C@H]1CCSC1,0.0
N[C@H](NCn1nc(F)c2c(C(F)(F)F)cnnc21)[C@@H]1CCSC1,0.9

C13H18N6 (±0.3 kcal/mol):

isomer,relative enthalpy (kcal/mol)
c1cc2c(ccn2C[C@H]2CN[C@@H]3NCNC[C@H]23)nn1,0.0
c1cc2c(ccn2C[C@H]2CN[C@H]3NCNC[C@H]23)nn1,0.9
c1cc2c(ccn2C[C@H]2CN[C@H]3NCNC[C@@H]23)nn1,1.0
c1cc2c(ccn2C[C@H]2CN[C@@H]3NCNC[C@@H]23)nn1,6.4

C6H12BNO4 (±0.5 kcal/mol):

isomer,relative enthalpy (kcal/mol)
O=C(O)[C@H](NB(O)O)C1CCC1,0.0
COC(=O)N1CCC[C@H]1B(O)O,4.8
CC(=O)CCOC(=N)CB(O)O,15.8
CN(C)C(=O)CCC(=O)B(O)O,17.9
CO/C(CB(O)O)=N/CC(C)=O,25.7

C18H23NO2S (±0.9 kcal/mol):

isomer,relative enthalpy (kcal/mol)
O=C(O[C@H]1CCC[C@H]2[C@@H]3CCS[C@H]3CN[C@@H]21)c1ccccc1,0.0
NS(=O)(=O)C[C@H](c1cccc2ccccc12)C1CCCCC1,4.5
ONc1scc2cccc(CO[C@H]3CC[C@H]4CCC[C@@H]4C3)c12,62.2

C21H38N2O (±1 kcal/mol):

isomer,relative enthalpy (kcal/mol)
C[C@H]1CC[C@H]2CNCN[C@](C)(OC[C@H]3CC[C@@H]4CCCC[C@H]43)[C@H]2C1,0.0
N[C@H]1C[C@H](C[C@H](CC2CCCC2)C[C@@H]2CC[C@@H]3CCC[C@H]32)OCN1,9.9

C4H6O2S2 (±0.18 kcal/mol):

isomer,relative enthalpy (kcal/mol)
O=C1O[C@H](S)C[C@H]1S,0.0
O=C1O[C@H](S)C[C@@H]1S,0.7

C14H13NO (±0.3 kcal/mol):

isomer,relative enthalpy (kcal/mol)
O/C(=C\c1ccccc1)Cc1ccncc1,0.0
O/C(=C/c1ccccc1)Cc1ccncc1,2.0